Proton affinities of NC(=O)c1nc(Cl)c[nH]1, computed (isolated molecules, 298.15 K, machine-learned potential, ±2 kJ/mol):

ion formed                atom  proton affinity (kJ/mol)
NC(=O)c1[nH]cc(Cl)[nH+]1  N     879
NC(=[OH+])c1nc(Cl)c[nH]1  O     849